Computed conformers (gas phase, atoms numbered as in the SMILES, hydrogens last, machine-learned potential, ±0.004 eV):

CC(C)(C)c1c[nH]c2cc(O)ccc12

conformer	shape	ΔE (eV)
1	C1-C2-C5-C6 120°; C9-C10-O11-H27 180°	0.000
2	C1-C2-C5-C6 -59°; C9-C10-O11-H27 -179°	0.127

CS[C@]12CCCC[C@]13CC[C@H]([C@@H](C)C=O)C[C@H]3CC2

conformer	shape	ΔE (eV)
1	C1-S2-C3-C4 -57°; C10-C11-C12-C13 57°; C11-C12-C14-O15 124°; S2 on C3 equatorial; C19 on C3 axial; C9 on C8 axial; C17 on C8 equatorial; C7 on C8 axial; C3 on C8 equatorial; C12 on C11 axial; C18 on C17 equatorial	0.000
2	C1-S2-C3-C4 -57°; C10-C11-C12-C13 -58°; C11-C12-C14-O15 -128°; S2 on C3 equatorial; C19 on C3 axial; C9 on C8 axial; C17 on C8 equatorial; C7 on C8 axial; C3 on C8 equatorial; C12 on C11 axial; C18 on C17 equatorial	0.087
3	C1-S2-C3-C4 -57°; C10-C11-C12-C13 160°; C11-C12-C14-O15 -118°; S2 on C3 equatorial; C19 on C3 axial; C9 on C8 axial; C17 on C8 equatorial; C7 on C8 axial; C3 on C8 equatorial; C12 on C11 axial; C18 on C17 equatorial	0.090
4	C1-S2-C3-C4 42°; C10-C11-C12-C13 -56°; C11-C12-C14-O15 -127°; S2 on C3 equatorial; C19 on C3 axial; C9 on C8 axial; C17 on C8 equatorial; C7 on C8 axial; C3 on C8 equatorial; C12 on C11 axial; C18 on C17 equatorial	0.093
5	C1-S2-C3-C4 42°; C10-C11-C12-C13 -176°; C11-C12-C14-O15 104°; S2 on C3 equatorial; C19 on C3 axial; C9 on C8 axial; C17 on C8 equatorial; C7 on C8 axial; C3 on C8 equatorial; C12 on C11 axial; C18 on C17 equatorial	0.095

CS[C@]12CCCC[C@]13CC[C@H]([C@@H](C)C=O)C[C@@H]3CC2

conformer	shape	ΔE (eV)
1	C1-S2-C3-C4 37°; C10-C11-C12-C13 -56°; C11-C12-C14-O15 -123°	0.000
2	C1-S2-C3-C4 -74°; C10-C11-C12-C13 172°; C11-C12-C14-O15 -126°	0.021
3	C1-S2-C3-C4 -63°; C10-C11-C12-C13 70°; C11-C12-C14-O15 -107°	0.042
4	C1-S2-C3-C4 -52°; C10-C11-C12-C13 58°; C11-C12-C14-O15 -95°	0.044
5	C1-S2-C3-C4 -149°; C10-C11-C12-C13 54°; C11-C12-C14-O15 -15°	0.044

CS[C@]12CCCC[C@@]13CC[C@H]([C@H](C)C=O)C[C@H]3CC2

conformer	shape	ΔE (eV)
1	C1-S2-C3-C4 -53°; C10-C11-C12-C13 -68°; C11-C12-C14-O15 128°; S2 on C3 axial; C19 on C3 equatorial; C9 on C8 axial; C17 on C8 equatorial; C7 on C8 axial; C3 on C8 equatorial; C12 on C11 equatorial; C18 on C17 axial	0.000
2	C1-S2-C3-C4 -52°; C10-C11-C12-C13 -172°; C11-C12-C14-O15 15°; S2 on C3 axial; C19 on C3 equatorial; C9 on C8 axial; C17 on C8 equatorial; C7 on C8 axial; C3 on C8 equatorial; C12 on C11 equatorial; C18 on C17 axial	0.001
3	C1-S2-C3-C4 -53°; C10-C11-C12-C13 178°; C11-C12-C14-O15 -124°; S2 on C3 axial; C19 on C3 equatorial; C9 on C8 axial; C17 on C8 equatorial; C7 on C8 axial; C3 on C8 equatorial; C12 on C11 equatorial; C18 on C17 axial	0.003
4	C1-S2-C3-C4 -52°; C10-C11-C12-C13 64°; C11-C12-C14-O15 3°; S2 on C3 axial; C19 on C3 equatorial; C9 on C8 axial; C17 on C8 equatorial; C7 on C8 axial; C3 on C8 equatorial; C12 on C11 equatorial; C18 on C17 axial	0.050
5	C1-S2-C3-C4 -52°; C10-C11-C12-C13 64°; C11-C12-C14-O15 -105°; S2 on C3 axial; C19 on C3 equatorial; C9 on C8 axial; C17 on C8 equatorial; C7 on C8 axial; C3 on C8 equatorial; C12 on C11 equatorial; C18 on C17 axial	0.051

Cl/C=C\c1ccco1

conformer	shape	ΔE (eV)
1	C2-C3-C4-C5 0°	0.000
2	C2-C3-C4-C5 179°	0.073

OCC[C@H]1N[C@@H]1CCl

conformer	shape	ΔE (eV)
1	H9-O1-C2-C3 -70°; O1-C2-C3-C4 66°; C2-C3-C4-N5 -158°; N5-C6-C7-Cl8 -151°	0.000
2	H9-O1-C2-C3 -57°; O1-C2-C3-C4 68°; C2-C3-C4-N5 -28°; N5-C6-C7-Cl8 -157°; hydrogen bond O1-H···N5 2.02 Å	0.010
3	H9-O1-C2-C3 37°; O1-C2-C3-C4 -71°; C2-C3-C4-N5 64°; N5-C6-C7-Cl8 75°; hydrogen bond O1-H···N5 2.05 Å	0.032
4	H9-O1-C2-C3 66°; O1-C2-C3-C4 -61°; C2-C3-C4-N5 77°; N5-C6-C7-Cl8 -155°	0.039
5	H9-O1-C2-C3 -69°; O1-C2-C3-C4 65°; C2-C3-C4-N5 -156°; N5-C6-C7-Cl8 -154°	0.056